**Conformers, computed (isolated molecules, atoms numbered as in the SMILES, hydrogens last, ±0.004 eV)**

**O=[N+]([O-])[C@@]12CN[C@@H](Cl)C[C@]1(C(F)(F)F)Nc1[nH]nnc12**

conformer: shape, relative energy (eV)
1: O1-N2-C4-C5 137°; C9-C10-C11-F12 -64°, 0.000
2: O1-N2-C4-C5 126°; C9-C10-C11-F12 171°, 0.061
3: O1-N2-C4-C5 -45°; C9-C10-C11-F12 -178°; N2 on C4 axial; C20 on C4 equatorial; Cl8 on C7 equatorial; C11 on C10 equatorial; N15 on C10 axial, 0.092

**O=[N+]([O-])[C@@]12CN[C@H](Cl)C[C@@]1(C(F)(F)F)Nc1[nH]nnc12**

1: O1-N2-C4-C5 50°; C9-C10-C11-F12 51°; N2 on C4 axial; C20 on C4 equatorial; Cl8 on C7 axial; C11 on C10 axial; N15 on C10 equatorial, 0.000
2: O1-N2-C4-C5 -149°; C9-C10-C11-F12 -174°, 0.133
3: O1-N2-C4-C5 -148°; C9-C10-C11-F12 -46°, 0.156

**O=[N+]([O-])[C@@]12CN[C@H](Cl)C[C@]1(C(F)(F)F)Nc1[nH]nnc12**

1: O1-N2-C4-C5 -36°; C9-C10-C11-F12 -61°, 0.000
2: O1-N2-C4-C5 160°; C9-C10-C11-F12 -171°, 0.005
3: O1-N2-C4-C5 157°; C9-C10-C11-F12 66°; N2 on C4 equatorial; C20 on C4 axial; Cl8 on C7 equatorial; C11 on C10 axial; N15 on C10 equatorial, 0.007
4: O1-N2-C4-C5 -35°; C9-C10-C11-F12 -58°, 0.063
5: O1-N2-C4-C5 149°; C9-C10-C11-F12 -177°, 0.095